Electron affinities of radicals, computed (isolated molecules, 298.15 K, ±0.5 kcal/mol)

radical,anion,electron affinity (kcal/mol)
[C]#CCOc1cccc(F)c1,[C-]#CCOc1cccc(F)c1,80.1
O=[N+]([O-])C[N]S(=O)(=O)c1cccc(C(F)(F)F)c1,O=[N+]([O-])C[N-]S(=O)(=O)c1cccc(C(F)(F)F)c1,98.1
C=C(C)[C](Nc1ccccc1)C(=O)O,C=C(C)[C-](Nc1ccccc1)C(=O)O,44.6
C=C(C)C([N]c1ccccc1)C(=O)O,C=C(C)C([N-]c1ccccc1)C(=O)O,59.7
[CH2]C(=O)C1CCN(C(C)=O)CC1,[CH2-]C(=O)C1CCN(C(C)=O)CC1,51.1
CC(=O)[C]1CCN(C(C)=O)CC1,CC(=O)[C-]1CCN(C(C)=O)CC1,42.6
[CH2]C(=O)N1CCC(C(C)=O)CC1,[CH2-]C(=O)N1CCC(C(C)=O)CC1,41.1